Enthalpies of homolysis (calculated, gas phase, 298.15 K, ±1.9 kJ/mol)

CNC1CCCS1

bond: radicals formed, enthalpy of homolysis (kJ/mol)
- C-N: [CH3] (methyl radical) + [NH]C1CCCS1, 338.7
- C-N: C[NH] + [CH]1CCCS1, 322.7
- C-H: [CH2]NC1CCCS1 + [H] (hydrogen atom), 391.1
- N-H: C[N]C1CCCS1 + [H] (hydrogen atom), 392.3
- C-H: CN[C]1CCCS1 + [H] (hydrogen atom), 379.7
- C-H: CNC1[CH]CCS1 + [H] (hydrogen atom), 414.2
- C-H: CNC1C[CH]CS1 + [H] (hydrogen atom), 409.7
- C-H: CNC1CC[CH]S1 + [H] (hydrogen atom), 383.1

CNC1CCCSC1

- C-N: [CH3] (methyl radical) + [NH]C1CCCSC1, 341.4
- C-N: C[NH] + [CH]1CCCSC1, 343.6
- C-H: [CH2]NC1CCCSC1 + [H] (hydrogen atom), 384.1
- N-H: C[N]C1CCCSC1 + [H] (hydrogen atom), 395.2
- C-H: CN[C]1CCCSC1 + [H] (hydrogen atom), 382.3
- C-H: CNC1[CH]CCSC1 + [H] (hydrogen atom), 417.4
- C-H: CNC1C[CH]CSC1 + [H] (hydrogen atom), 410.4
- C-H: CNC1CC[CH]SC1 + [H] (hydrogen atom), 391.0
- C-H: CNC1[CH]SCCC1 + [H] (hydrogen atom), 392.9